Geometry (calculated, isolated molecules, Å, at the energy minimum):

C1CCC(CN[C@@H]2CCC[C@@H]3CCCCC[C@@H]3C2)CC1, C19H35N

Rotational constants (GHz): 0.567, 0.145, 0.135

55
C19H35N
H -3.5292 3.8542 1.6382
C 0.6888 -5.7493 -0.0828
H 0.3765 -5.0909 1.9526
C -1.9225 2.4399 1.4024
H -1.0765 4.2392 0.6251
H 0.1738 -3.7814 -1.9806
H -2.7368 1.4253 -1.1403
C 1.2246 -3.8903 -1.6896
H 0.5712 1.1764 2.2175
C 0.0717 1.1783 -0.5895
H 0.1516 -1.4012 -1.1113
C 1.2240 -1.5041 -0.9299
C -1.3191 2.9778 -1.6855
N 1.6157 -0.5662 0.1139
C -3.3098 2.9700 1.0350
H 0.9283 -2.6902 1.5347
C 0.7063 -3.3598 0.7042
H 2.1193 1.0183 -1.1981
C 1.5084 -2.9427 -0.5264
H -0.5384 0.6200 0.1208
C 1.5327 0.8418 -0.2805
H -0.1684 0.7674 -1.5728
C 1.4914 -5.3442 -1.3143
H 1.8412 2.1650 2.8974
H -0.3785 -5.7056 -0.3214
H 1.2561 -5.9990 -2.1549
H 0.9104 -6.7819 0.1918
H 1.8242 -3.6053 -2.5571
C 2.1519 1.6869 0.8324
H 2.5772 -0.7655 0.3671
H 2.5770 -3.0243 -0.2810
H -4.5880 3.2641 -0.6562
H -3.2718 2.5060 -2.4038
H -0.9404 2.5567 -2.6204
C -2.7446 2.4752 -1.4484
C -3.5199 3.3271 -0.4409
H 0.6090 3.2304 -0.8647
C 0.4279 3.3046 1.7772
H 2.5314 2.6198 0.4085
C 0.9759 -4.8118 1.0846
H -3.2445 4.3715 -0.6084
C -0.2932 2.6711 -0.5892
H 2.0250 -4.9171 1.3787
H -1.3676 4.0613 -1.8329
H -1.8332 2.4657 2.4912
H -1.8683 1.3849 1.1366
H -4.0428 2.2150 1.3283
H 3.0302 1.1472 1.1971
H 1.1228 4.0759 1.4299
H 0.0299 3.6574 2.7320
C 1.2292 2.0227 2.0050
H -0.3593 -3.2378 0.4768
C -0.7395 3.2086 0.7907
H 2.5580 -5.4699 -1.1036
H 1.7307 -1.2873 -1.8852

C1CCC(CN[C@@H]2CCCCOCC2)CC1, C14H27NO

Rotational constants (GHz): 1.343, 0.223, 0.208

43
C14H27NO
C -0.5710 -3.5742 0.9602
H -1.5269 -1.6354 0.8209
H -2.2733 2.0162 -0.9323
H -0.4850 3.1609 1.3199
C -0.7763 -2.1380 1.4352
C -1.5941 1.3003 -1.3917
H -1.0585 0.7095 0.5854
C 0.5471 1.9291 -0.1127
H 1.1487 2.0387 -1.0166
H 2.5455 -1.5200 2.1828
O -0.8481 3.9457 -0.4799
C -0.3621 4.1909 -1.7917
C 1.0308 -1.0173 0.0252
H 1.3271 -1.9361 -0.4817
H -0.0110 1.5589 -2.8440
C 0.0557 3.2802 0.3802
H -2.2029 3.6903 -2.7240
H -1.6005 1.4510 -3.5418
H -1.1764 -2.1618 2.4533
C 0.5252 -1.3332 1.4400
H 1.3101 -2.0704 3.3001
C 1.6017 -2.0677 2.2457
H -2.1852 0.4047 -1.6060
C 0.4792 -4.2788 1.8130
H 0.7037 3.9542 -1.8581
C -1.0457 1.8793 -2.7059
H 0.3311 -0.3800 1.9410
H 0.9238 3.9212 0.5754
H 1.2284 1.5556 0.6562
N 0.1033 -0.3343 -0.8691
H -0.2502 -3.5815 -0.0857
H 0.1153 -4.3392 2.8437
H 1.9406 -0.4191 0.1127
C -0.5341 0.8840 -0.3674
H -0.8249 3.7149 -3.8111
H -1.5175 -4.1154 0.9988
H 2.2167 -3.5408 0.7855
C 1.7990 -3.5144 1.7951
H -0.6196 -0.9805 -1.1578
C -1.1534 3.3995 -2.8170
H -0.4720 5.2596 -1.9877
H 0.6281 -5.3032 1.4683
H 2.5275 -4.0032 2.4437

C1CC[C@@H](CN[C@@H]2CCCSC2)[C@H]2CCCC[C@@H]2NC1, C17H32N2S

Rotational constants (GHz): 0.487, 0.160, 0.148

52
C17H32N2S
C -0.0937 0.4931 3.4108
H 1.9095 0.3324 2.6601
N 0.1033 2.6569 -0.3016
C 0.3445 1.6299 0.7186
H 1.9993 2.6137 1.6694
N -0.0641 -1.6514 -0.4679
H -3.2514 0.6490 -1.5286
H 1.2595 -4.8581 -2.7075
C 0.7364 -2.4256 -1.4099
H 1.0197 0.8942 0.2684
C -2.4402 1.2350 -1.0904
H 0.0018 0.1651 -1.4904
H -3.2894 2.3980 0.5486
C 1.2454 1.1148 3.0400
H 1.4755 -3.7157 0.1223
H 0.0006 -4.2871 -0.6462
H 1.9068 -0.7044 -2.0273
H -1.3491 -0.8519 -1.9502
C 1.7875 -4.7201 -1.7619
H 3.7316 -4.8037 -2.7156
H -1.7866 1.5173 -1.9177
H 2.5988 -1.6303 -0.6924
H -0.7596 -2.2620 -0.0538
H 0.2313 -2.5219 -2.3841
H -0.7462 1.2664 3.8296
C 2.0644 -1.7108 -1.6414
C 3.1708 -4.1540 -2.0452
C 0.9692 -3.8197 -0.8426
H 0.9941 3.0523 -0.5670
H -1.8934 3.8535 -1.7447
C -0.9587 0.9087 1.0587
C 1.0421 2.1785 1.9696
C -0.7451 -0.5223 -1.0900
C -0.8060 3.7430 0.0902
H -0.1038 -0.9216 1.8030
S 3.0975 -2.5455 -2.8619
C -1.6602 0.2752 -0.1605
H -1.0223 3.7104 1.1618
H 1.8948 -5.7049 -1.3012
H 3.7409 -4.0541 -1.1190
H -1.6427 1.6570 1.4733
H 1.7304 1.5495 3.9154
H -0.3103 4.6999 -0.0859
H -2.3952 -0.4215 0.2631
H -3.9578 2.7408 -1.0210
C -2.1200 3.7463 -0.6806
H -2.6742 4.6413 -0.3832
C -3.0209 2.5251 -0.5036
H 0.4455 2.9905 2.3945
C -0.7408 -0.1198 2.1769
H -1.7054 -0.5642 2.4360
H 0.0359 -0.2672 4.1828

C1CC[C@@H](CN[C@@H]2CCCSC2)[C@H]2CCCC[C@H]2NC1, C17H32N2S

Rotational constants (GHz): 0.572, 0.130, 0.111

52
C17H32N2S
C -2.2832 0.7214 1.6306
C -1.4311 3.1385 1.9632
H -3.1501 2.2461 2.8469
H -0.6655 2.7232 2.6304
H 1.4842 5.0832 -2.1853
H -1.0676 -4.0954 1.1954
H 2.0246 -2.7416 -1.4360
C 1.3343 4.0665 -0.2910
C -0.0731 0.4750 0.2659
N 0.1761 -1.9617 0.4642
C -1.6134 0.4056 0.2908
C 0.8512 4.3293 -1.7146
H 1.0053 2.7690 1.3771
H 2.4631 -3.4845 0.1052
H -0.3864 -6.4588 0.9984
C 1.7416 -3.5100 -0.7174
H 0.2873 0.4756 1.3038
H 1.5522 -0.6847 -0.5610
H -0.0020 -0.9710 -1.3380
S 1.8913 -5.0767 -1.6018
N -0.8446 3.4603 0.6596
H -1.8816 -0.6203 0.0368
H -3.2981 2.5476 1.1230
H -0.7817 -5.8115 -0.5896
H -1.0016 2.2896 -1.7761
H -3.2204 0.1626 1.6818
H -2.0353 1.0481 -0.4825
H 0.6114 -4.3004 1.6694
C -2.6150 2.1842 1.8947
C 1.3081 -6.1558 -0.2771
C -0.0756 -4.3403 0.8152
H 1.3095 4.9842 0.3026
H -0.1640 4.7339 -1.6958
C 0.3315 -3.2600 -0.1782
H -1.6592 0.3346 2.4427
C 0.8593 3.0405 -2.5280
C 0.0372 1.9596 -1.8329
C 0.5167 2.9837 0.4157
C 0.5582 1.6966 -0.4203
C 0.4779 -0.8067 -0.3688
H 2.0388 -6.1430 0.5347
C -0.0657 -5.7490 0.2322
H 2.3771 3.7404 -0.3266
H -0.3590 -3.2834 -1.0271
H 1.6277 1.4612 -0.5124
H 1.2935 -7.1604 -0.6974
H 0.4728 3.2237 -3.5317
H -1.7746 4.0663 2.4261
H 0.0554 1.0396 -2.4208
H 0.7331 -1.9296 1.3108
H -0.8622 4.4606 0.5356
H 1.8916 2.6944 -2.6423